Reaction thermochemistry (computed, gas phase, 298.15 K, ±3 kJ/mol):

reaction,type,heat of reaction (kJ/mol)
Fc1ccc(C2CC2)[nH]1 + ClCl = Fc1ccc(C2CC2Cl)[nH]1 + Cl,chlorination of a saturated carbon,-116
Fc1ccc(C2CC2)[nH]1 + [H][H] = CC(C)c1ccc(F)[nH]1,opening of the three-membered ring with hydrogen,-154
Fc1ccc(C2CC2)[nH]1 + ClCl = Fc1cc(Cl)c(C2CC2)[nH]1 + Cl,chlorination of the aromatic ring,-115
Fc1ccc(C2CC2)[nH]1 + O[N+](=O)[O-] = O=[N+]([O-])c1cc(F)[nH]c1C1CC1 + O,nitration of the aromatic ring with nitric acid,-127
Fc1ccc(C2CC2)[nH]1 + ClCl = Fc1[nH]c(C2CC2)cc1Cl + Cl,chlorination of the aromatic ring,-106
Fc1ccc(C2CC2)[nH]1 + ClCl = Fc1ccc(C2(Cl)CC2)[nH]1 + Cl,chlorination of a saturated carbon,-123
Fc1ccc(C2CC2)[nH]1 + [H][H] = CCCc1ccc(F)[nH]1,opening of the three-membered ring with hydrogen,-149
Fc1ccc(C2CC2)[nH]1 + O[N+](=O)[O-] = O=[N+]([O-])c1cc(C2CC2)[nH]c1F + O,nitration of the aromatic ring with nitric acid,-117
Fc1ccc(Cl)[nH]1 + ClCl = Fc1[nH]c(Cl)cc1Cl + Cl,chlorination of the aromatic ring,-103
Fc1ccc(Cl)[nH]1 + O[N+](=O)[O-] = O=[N+]([O-])c1cc(Cl)[nH]c1F + O,nitration of the aromatic ring with nitric acid,-108
Fc1ccc(Cl)[nH]1 + O[N+](=O)[O-] = O=[N+]([O-])c1cc(F)[nH]c1Cl + O,nitration of the aromatic ring with nitric acid,-110
Fc1ccc(Cl)[nH]1 + ClCl = Fc1cc(Cl)c(Cl)[nH]1 + Cl,chlorination of the aromatic ring,-108
N#CCc1ccc[nH]1 + O[N+](=O)[O-] = N#CCc1ccc([N+](=O)[O-])[nH]1 + O,nitration of the aromatic ring with nitric acid,-124
N#CCc1ccc[nH]1 + ClCl = N#CC(Cl)c1ccc[nH]1 + Cl,chlorination of a saturated carbon,-99
N#CCc1ccc[nH]1 + C = C#N + CCc1ccc[nH]1,exchange of groups with methane,37
N#CCc1ccc[nH]1 + ClCl = N#CCc1[nH]ccc1Cl + Cl,chlorination of the aromatic ring,-117
N#CCc1ccc[nH]1 + O[N+](=O)[O-] = N#CCc1cc([N+](=O)[O-])c[nH]1 + O,nitration of the aromatic ring with nitric acid,-125
N#CCc1ccc[nH]1 + ClCl = N#CCc1ccc(Cl)[nH]1 + Cl,chlorination of the aromatic ring,-111
N#CCc1ccc[nH]1 + C = CC#N + Cc1ccc[nH]1,exchange of groups with methane,2
N#CCc1ccc[nH]1 + O = NC(=O)Cc1ccc[nH]1,addition of water to the C≡N bond,-84